Calculated bonds broken and formed (isolated molecules, 298.15 K, bond dissociation enthalpies in kJ/mol, ±2 kJ/mol)

CC(=O)OCCC(=O)O + hydrogen ([H][H]) -> O=COCCC(=O)O + methane (C)
Broken: C-C in CC(=O)OCCC(=O)O 396.7, H-H in hydrogen ([H][H]) 435.4
Formed: C-H in O=COCCC(=O)O 416.2, C-H in methane (C) 438.0
ΔH = 832.1 - 854.2 = -22.1 kJ/mol